Reaction thermochemistry, calculated (gas phase, 298.15 K, ±0.9 kcal/mol)

{"reaction": "C#Cc1cccc(C(=O)NCC=C)c1 + O → C#Cc1cccc(C(=O)NCCCO)c1", "type": "addition of water to the C=C bond", "delta_h_kcal_per_mol": -10.3, "delta_g_kcal_per_mol": 1.2}
{"reaction": "C#Cc1cccc(C(=O)NCC=C)c1 + O → C#Cc1cccc(C(=O)NCC(C)O)c1", "type": "addition of water to the C=C bond", "delta_h_kcal_per_mol": -14.7, "delta_g_kcal_per_mol": -2.5}
{"reaction": "C=CC(CCO)CC(C=C)c1ccc(C)cc1 + O → C=CC(CC(CCO)C(C)O)c1ccc(C)cc1", "type": "addition of water to the C=C bond", "delta_h_kcal_per_mol": -8.9, "delta_g_kcal_per_mol": 2.7}
{"reaction": "C=CC(CCO)CC(C=C)c1ccc(C)cc1 + C → C=CC(CC)CCO + C=CCc1ccc(C)cc1", "type": "exchange of groups with methane", "delta_h_kcal_per_mol": 6.1, "delta_g_kcal_per_mol": 2.9}